Electron affinities of radicals (computed, isolated molecules, 298.15 K, from a machine-learned potential, ±0.4 kcal/mol):

radical,anion,electron affinity (kcal/mol)
[NH]CCCC1CO1,[NH-]CCCC1CO1,22.0